## Conformers, computed (isolated molecules, atoms numbered as in the SMILES, hydrogens last, ±0.004 eV)

### COC(=O)[C@H](S[C@]1(C(C)=O)CSCN(C#N)[C@H]1[N+](=O)[O-])C(=O)O

conformer	shape	energy above the lowest (eV)
1	C1-O2-C3-O4 -1°; O2-C3-C5-S6 -107°; C3-C5-S6-C7 -69°; C5-S6-C7-C8 -51°; S6-C7-C8-C9 -88°	0.000
2	C1-O2-C3-O4 -1°; O2-C3-C5-S6 -97°; C3-C5-S6-C7 151°; C5-S6-C7-C8 -62°; S6-C7-C8-C9 -36°	0.076
3	C1-O2-C3-O4 1°; O2-C3-C5-S6 178°; C3-C5-S6-C7 163°; C5-S6-C7-C8 57°; S6-C7-C8-C9 75°	0.110
4	C1-O2-C3-O4 -3°; O2-C3-C5-S6 -178°; C3-C5-S6-C7 65°; C5-S6-C7-C8 -76°; S6-C7-C8-C9 -50°	0.135
5	C1-O2-C3-O4 0°; O2-C3-C5-S6 -100°; C3-C5-S6-C7 146°; C5-S6-C7-C8 -58°; S6-C7-C8-C9 -38°	0.162

### COC(=O)[C@H](S[C@]1(C(C)=O)CSCN(C#N)[C@@H]1[N+](=O)[O-])C(=O)O

conformer	shape	energy above the lowest (eV)
1	C1-O2-C3-O4 -2°; O2-C3-C5-S6 -96°; C3-C5-S6-C7 -61°; C5-S6-C7-C8 -52°; S6-C7-C8-C9 -76°	0.000
2	C1-O2-C3-O4 2°; O2-C3-C5-S6 -174°; C3-C5-S6-C7 164°; C5-S6-C7-C8 -44°; S6-C7-C8-C9 119°	0.020
3	C1-O2-C3-O4 4°; O2-C3-C5-S6 82°; C3-C5-S6-C7 59°; C5-S6-C7-C8 -70°; S6-C7-C8-C9 140°	0.043
4	C1-O2-C3-O4 0°; O2-C3-C5-S6 -166°; C3-C5-S6-C7 142°; C5-S6-C7-C8 162°; S6-C7-C8-C9 -82°	0.081

### COC(=O)[C@H](S[C@@]1(C(C)=O)CSCN(C#N)[C@H]1[N+](=O)[O-])C(=O)O

conformer	shape	energy above the lowest (eV)
1	C1-O2-C3-O4 2°; O2-C3-C5-S6 75°; C3-C5-S6-C7 83°; C5-S6-C7-C8 49°; S6-C7-C8-C9 74°	0.000
2	C1-O2-C3-O4 1°; O2-C3-C5-S6 174°; C3-C5-S6-C7 96°; C5-S6-C7-C8 -53°; S6-C7-C8-C9 -85°	0.068
3	C1-O2-C3-O4 2°; O2-C3-C5-S6 177°; C3-C5-S6-C7 168°; C5-S6-C7-C8 -132°; S6-C7-C8-C9 83°	0.175
4	C1-O2-C3-O4 1°; O2-C3-C5-S6 -160°; C3-C5-S6-C7 136°; C5-S6-C7-C8 68°; S6-C7-C8-C9 -110°	0.202
5	C1-O2-C3-O4 -7°; O2-C3-C5-S6 46°; C3-C5-S6-C7 84°; C5-S6-C7-C8 -157°; S6-C7-C8-C9 81°; hydrogen bond O23-H···O20 2.07 Å	0.214

### COC(=O)[C@H](S[C@@]1(C(C)=O)CSCN(C#N)[C@@H]1[N+](=O)[O-])C(=O)O

conformer	shape	energy above the lowest (eV)
1	C1-O2-C3-O4 -1°; O2-C3-C5-S6 -93°; C3-C5-S6-C7 137°; C5-S6-C7-C8 -59°; S6-C7-C8-C9 -67°; hydrogen bond O23-H···O4 1.80 Å	0.000
2	C1-O2-C3-O4 6°; O2-C3-C5-S6 144°; C3-C5-S6-C7 -59°; C5-S6-C7-C8 44°; S6-C7-C8-C9 91°	0.005
3	C1-O2-C3-O4 -1°; O2-C3-C5-S6 -127°; C3-C5-S6-C7 62°; C5-S6-C7-C8 -78°; S6-C7-C8-C9 -57°	0.069
4	C1-O2-C3-O4 0°; O2-C3-C5-S6 -46°; C3-C5-S6-C7 135°; C5-S6-C7-C8 -64°; S6-C7-C8-C9 -68°	0.071
5	C1-O2-C3-O4 -1°; O2-C3-C5-S6 178°; C3-C5-S6-C7 87°; C5-S6-C7-C8 62°; S6-C7-C8-C9 36°	0.147

### COC(=O)[C@H](S[C@@H]1C[C@H](S)C[C@H]1[Si](C)(C)C)n1nnnc1C#N

conformer	shape	energy above the lowest (eV)
1	C1-O2-C3-O4 -1°; O2-C3-C5-S6 -56°; C3-C5-S6-C7 177°; C5-S6-C7-C8 -67°; C8-C9-S10-H32 -62°	0.000
2	C1-O2-C3-O4 3°; O2-C3-C5-S6 146°; C3-C5-S6-C7 177°; C5-S6-C7-C8 -68°; C8-C9-S10-H32 -62°	0.027
3	C1-O2-C3-O4 4°; O2-C3-C5-S6 -170°; C3-C5-S6-C7 -66°; C5-S6-C7-C8 -85°; C8-C9-S10-H32 -177°	0.057
4	C1-O2-C3-O4 5°; O2-C3-C5-S6 -165°; C3-C5-S6-C7 -67°; C5-S6-C7-C8 -88°; C8-C9-S10-H32 -179°	0.102
5	C1-O2-C3-O4 -1°; O2-C3-C5-S6 -60°; C3-C5-S6-C7 177°; C5-S6-C7-C8 82°; C8-C9-S10-H32 68°	0.120

### COC(=O)[C@H](S[C@@H]1C[C@@H](S)C[C@H]1[Si](C)(C)C)n1nnnc1C#N

conformer	shape	energy above the lowest (eV)
1	C1-O2-C3-O4 -1°; O2-C3-C5-S6 -61°; C3-C5-S6-C7 172°; C5-S6-C7-C8 -77°; C8-C9-S10-H32 59°	0.000
2	C1-O2-C3-O4 -1°; O2-C3-C5-S6 -62°; C3-C5-S6-C7 173°; C5-S6-C7-C8 -77°; C8-C9-S10-H32 -66°	0.011
3	C1-O2-C3-O4 -1°; O2-C3-C5-S6 -58°; C3-C5-S6-C7 173°; C5-S6-C7-C8 80°; C8-C9-S10-H32 -68°	0.083
4	C1-O2-C3-O4 4°; O2-C3-C5-S6 -171°; C3-C5-S6-C7 -67°; C5-S6-C7-C8 -85°; C8-C9-S10-H32 -177°	0.085
5	C1-O2-C3-O4 4°; O2-C3-C5-S6 172°; C3-C5-S6-C7 -62°; C5-S6-C7-C8 -86°; C8-C9-S10-H32 -178°	0.092